Bonds broken and formed, computed (isolated molecules, 298.15 K, bond dissociation enthalpies in kcal/mol, ±0.4 kcal/mol):

CC(=C=O)CC(=O)O + F (hydrogen fluoride) -> O=C=C(F)CC(=O)O + C (methane)
Broken: C-C in CC(=C=O)CC(=O)O 90.7, F-H in F (hydrogen fluoride) 136.3
Formed: C-F in O=C=C(F)CC(=O)O 100.7, C-H in C (methane) 104.7
ΔH = 227.0 - 205.4 = 21.6 kcal/mol

CC(=C=O)CCl + Br (hydrogen bromide) -> O=C=C(CCl)CBr + [H][H] (hydrogen)
Broken: C-H in CC(=C=O)CCl 91.8, Br-H in Br (hydrogen bromide) 87.2
Formed: C-Br in O=C=C(CCl)CBr 61.2, H-H in [H][H] (hydrogen) 104.1
ΔH = 179.0 - 165.3 = 13.7 kcal/mol

CC(=C=O)CF + O (water) -> O=C=C(CO)CF + [H][H] (hydrogen)
Broken: C-H in CC(=C=O)CF 91.7, O-H in O (water) 118.6
Formed: C-O in O=C=C(CO)CF 84.9, H-H in [H][H] (hydrogen) 104.1
ΔH = 210.3 - 189.0 = 21.3 kcal/mol

CC(=C=O)C[SiH3] + ClCl (chlorine) -> Cl (hydrogen chloride) + O=C=C(C[SiH3])CCl
Broken: H-C in CC(=C=O)C[SiH3] 89.3, Cl-Cl in ClCl (chlorine) 57.8
Formed: H-Cl in Cl (hydrogen chloride) 103.0, C-Cl in O=C=C(C[SiH3])CCl 72.7
ΔH = 147.1 - 175.7 = -28.6 kcal/mol

CC(=C=O)P(C)C + [H][H] (hydrogen) -> CC=C=O + CPC
Broken: C-P in CC(=C=O)P(C)C 77.1, H-H in [H][H] (hydrogen) 104.1
Formed: C-H in CC=C=O 100.7, P-H in CPC 80.1
ΔH = 181.2 - 180.8 = 0.4 kcal/mol